# Bonds broken and formed, computed (gas phase, 298.15 K, bond dissociation enthalpies in kJ/mol, ±2 kJ/mol)

CC(=O)OCCCF + chlorine (ClCl) -> CC(=O)OCl + FCCCCl: ΔH 62.9 kJ/mol
  broken: O-C in CC(=O)OCCCF 374.1, Cl-Cl in chlorine (ClCl) 242.0
  formed: O-Cl in CC(=O)OCl 196.7, C-Cl in FCCCCl 356.5